Vibrations, computed (gas phase, harmonic)

COCCC(=O)[C@@H](O)C=O, C6H10O4:

Harmonic vibrations (cm^-1): 53, 75, 102, 133, 158, 199, 230, 245, 282, 311, 341, 462, 486, 505, 544, 649, 731, 801, 856, 877, 967, 1024, 1042, 1068, 1160, 1176, 1184, 1199, 1216, 1245, 1265, 1294, 1333, 1359, 1377, 1411, 1420, 1462, 1482, 1502, 1511, 1536, 1755, 1785, 3003, 3011, 3018, 3032, 3052, 3067, 3072, 3139, 3145, 3697
Zero-point energy: 101.6 kcal/mol
Entropy at 298.15 K (vibrations below 60 cm^-1 counted as 60): 428.0 J/(mol K)
Rotational constants (GHz): 1.514, 1.284, 0.955

CC(=O)c1cc2ccc(CN)cc2o1, C11H11NO2:

Harmonic vibrations (cm^-1): 40, 60, 80, 119, 125, 148, 230, 247, 265, 310, 325, 364, 423, 442, 500, 539, 570, 593, 650, 659, 665, 758, 766, 824, 832, 848, 866, 884, 924, 962, 982, 986, 999, 1045, 1071, 1084, 1142, 1163, 1183, 1202, 1249, 1280, 1314, 1322, 1341, 1383, 1399, 1423, 1464, 1471, 1480, 1515, 1529, 1602, 1631, 1658, 1670, 1746, 2996, 3052, 3056, 3123, 3172, 3193, 3198, 3209, 3270, 3503, 3593
Zero-point energy: 125.4 kcal/mol
Entropy at 298.15 K (vibrations below 60 cm^-1 counted as 60): 466.5 J/(mol K)
Rotational constants (GHz): 2.238, 0.328, 0.291

N#CCC(=O)SCS, C4H5NOS2:

Harmonic vibrations (cm^-1): 7, 55, 91, 151, 210, 256, 308, 343, 359, 422, 504, 603, 666, 729, 745, 771, 919, 958, 989, 1083, 1202, 1238, 1250, 1316, 1423, 1464, 1741, 2303, 2713, 3075, 3092, 3137, 3162
Zero-point energy: 53.3 kcal/mol
Entropy at 298.15 K (vibrations below 60 cm^-1 counted as 60): 405.2 J/(mol K)
Rotational constants (GHz): 3.885, 0.687, 0.640

CS[C@@H](C=O)/C=C\P(C)C, C7H13OPS:

Harmonic vibrations (cm^-1): 27, 39, 84, 93, 113, 138, 188, 192, 201, 216, 228, 252, 270, 304, 340, 471, 520, 638, 688, 725, 728, 732, 738, 778, 833, 893, 919, 936, 967, 972, 986, 1007, 1027, 1100, 1200, 1223, 1295, 1313, 1328, 1360, 1384, 1414, 1467, 1468, 1473, 1477, 1482, 1494, 1651, 1761, 2964, 3026, 3028, 3048, 3071, 3115, 3115, 3116, 3131, 3132, 3140, 3151, 3173
Zero-point energy: 116.3 kcal/mol
Entropy at 298.15 K (vibrations below 60 cm^-1 counted as 60): 485.3 J/(mol K)
Rotational constants (GHz): 1.659, 0.546, 0.467

NC(=O)C/C=C/C(=O)CS, C6H9NO2S:

Harmonic vibrations (cm^-1): 15, 34, 60, 81, 117, 153, 214, 224, 262, 305, 320, 414, 467, 534, 560, 602, 671, 683, 748, 806, 839, 870, 909, 964, 1005, 1017, 1094, 1102, 1135, 1203, 1237, 1258, 1294, 1329, 1357, 1374, 1465, 1472, 1624, 1686, 1753, 1773, 2702, 3059, 3078, 3122, 3157, 3160, 3169, 3604, 3743
Zero-point energy: 91.2 kcal/mol
Entropy at 298.15 K (vibrations below 60 cm^-1 counted as 60): 456.0 J/(mol K)
Rotational constants (GHz): 2.229, 0.454, 0.413

NC(=O)C/C=C\C(=O)CS, C6H9NO2S:

Harmonic vibrations (cm^-1): 30, 48, 73, 130, 160, 168, 194, 257, 328, 385, 406, 449, 453, 548, 601, 652, 718, 722, 758, 804, 806, 874, 903, 960, 1012, 1020, 1042, 1131, 1139, 1204, 1238, 1262, 1272, 1304, 1381, 1448, 1467, 1486, 1632, 1664, 1726, 1771, 2703, 3081, 3086, 3147, 3157, 3166, 3187, 3553, 3713
Zero-point energy: 92.1 kcal/mol
Entropy at 298.15 K (vibrations below 60 cm^-1 counted as 60): 439.1 J/(mol K)
Rotational constants (GHz): 2.666, 0.497, 0.478